**Effects of one substituent, computed (isolated molecules, 298.15 K, ±0.5 kcal/mol)**

Bond dissociation enthalpy:

{"substituent": "tert-butyl", "molecule": "CC(C)(C)c1cccc(OCN)c1", "product": "CC(C)(C)c1[c]ccc(OCN)c1 + [H]", "bond_dissociation_enthalpy_kcal_per_mol": 112.3}
{"substituent": "methylthio", "molecule": "CSc1cccc(OCN)c1", "product": "CSc1[c]ccc(OCN)c1 + [H]", "bond_dissociation_enthalpy_kcal_per_mol": 113.3}
{"substituent": "hydroxymethyl", "molecule": "NCOc1cccc(CO)c1", "product": "NCOc1cc[c]c(CO)c1 + [H]", "bond_dissociation_enthalpy_kcal_per_mol": 113.7}
{"substituent": "carboxy", "molecule": "NCOc1cccc(C(=O)O)c1", "product": "NCOc1cc[c]c(C(=O)O)c1 + [H]", "bond_dissociation_enthalpy_kcal_per_mol": 114.8}
{"substituent": "chloro", "molecule": "NCOc1cccc(Cl)c1", "product": "NCOc1cc[c]c(Cl)c1 + [H]", "bond_dissociation_enthalpy_kcal_per_mol": 115.4}

{"substituent": "mercapto", "molecule": "N#CCC(O)S", "product": "N#C[CH]C(O)S + [H]", "bond_dissociation_enthalpy_kcal_per_mol": 94.2}
{"substituent": "2-oxopropyl", "molecule": "CC(=O)CC(O)CC#N", "product": "CC(=O)CC(O)[CH]C#N + [H]", "bond_dissociation_enthalpy_kcal_per_mol": 94.3}
{"substituent": "allyl", "molecule": "C=CCC(O)CC#N", "product": "C=CCC(O)[CH]C#N + [H]", "bond_dissociation_enthalpy_kcal_per_mol": 94.5}
{"substituent": "benzyl", "molecule": "N#CCC(O)Cc1ccccc1", "product": "N#C[CH]C(O)Cc1ccccc1 + [H]", "bond_dissociation_enthalpy_kcal_per_mol": 94.5}
{"substituent": "H", "molecule": "N#CCCO", "product": "N#C[CH]CO + [H]", "bond_dissociation_enthalpy_kcal_per_mol": 94.8}

Deprotonation enthalpy:

{"substituent": "hydroxy", "molecule": "CC(C)C(=O)CC(=O)O", "product": "CC(C)C(=O)[CH-]C(=O)O", "deprotonation_enthalpy_kcal_per_mol": 329.6}
{"substituent": "hydroxymethyl", "molecule": "CC(C)C(=O)CC(=O)CO", "product": "CC(C)C(=O)[CH-]C(=O)CO", "deprotonation_enthalpy_kcal_per_mol": 331.5}
{"substituent": "ethynyl", "molecule": "C#CC(=O)CC(=O)C(C)C", "product": "C#CC(=O)[CH-]C(=O)C(C)C", "deprotonation_enthalpy_kcal_per_mol": 331.6}
{"substituent": "chloromethyl", "molecule": "CC(C)C(=O)CC(=O)CCl", "product": "CC(C)C(=O)[CH-]C(=O)CCl", "deprotonation_enthalpy_kcal_per_mol": 332.9}
{"substituent": "isopropyl", "molecule": "CC(C)C(=O)CC(=O)C(C)C", "product": "CC(C)C(=O)[CH-]C(=O)C(C)C", "deprotonation_enthalpy_kcal_per_mol": 338.6}